Conformers, computed (isolated molecules, atoms numbered as in the SMILES, hydrogens last, from a machine-learned potential, ±0.1 kcal/mol):

Clc1ccccc1Sc1ccc[nH]1

| conformer | shape | ΔE (kcal/mol) |
| --- | --- | --- |
| 1 | C6-C7-S8-C9 96°; C7-S8-C9-C10 -101° | 0.00 |
| 2 | C6-C7-S8-C9 -99°; C7-S8-C9-C10 102° | 0.00 |

Clc1cccnc1CSc1nncc2c1CCOC2

| conformer | shape | ΔE (kcal/mol) |
| --- | --- | --- |
| 1 | N6-C7-C8-S9 -101°; C7-C8-S9-C10 -130°; C8-S9-C10-N11 -5° | 0.00 |
| 2 | N6-C7-C8-S9 -94°; C7-C8-S9-C10 -179°; C8-S9-C10-N11 1° | 0.17 |
| 3 | N6-C7-C8-S9 2°; C7-C8-S9-C10 177°; C8-S9-C10-N11 0° | 0.37 |
| 4 | N6-C7-C8-S9 -94°; C7-C8-S9-C10 69°; C8-S9-C10-N11 74° | 1.85 |
| 5 | N6-C7-C8-S9 -95°; C7-C8-S9-C10 69°; C8-S9-C10-N11 69° | 1.85 |

Clc1ccnc(CCc2ncns2)c1

| conformer | shape | ΔE (kcal/mol) |
| --- | --- | --- |
| 1 | N5-C6-C7-C8 65°; C6-C7-C8-C9 60°; C7-C8-C9-N10 66° | 0.00 |
| 2 | N5-C6-C7-C8 -62°; C6-C7-C8-C9 180°; C7-C8-C9-N10 64° | 1.28 |
| 3 | N5-C6-C7-C8 67°; C6-C7-C8-C9 65°; C7-C8-C9-N10 -83° | 1.65 |
| 4 | N5-C6-C7-C8 63°; C6-C7-C8-C9 -177°; C7-C8-C9-N10 61° | 1.72 |
| 5 | N5-C6-C7-C8 95°; C6-C7-C8-C9 -62°; C7-C8-C9-N10 -76° | 1.92 |

Clc1ccnc2c(OCC3CCSCC3)cccc12

| conformer | shape | ΔE (kcal/mol) |
| --- | --- | --- |
| 1 | C6-C7-O8-C9 176°; C7-O8-C9-C10 -177°; O8-C9-C10-C11 -177°; C9 on C10 equatorial | 0.00 |
| 2 | C6-C7-O8-C9 53°; C7-O8-C9-C10 140°; O8-C9-C10-C11 60°; C9 on C10 equatorial | 2.07 |
| 3 | C6-C7-O8-C9 58°; C7-O8-C9-C10 81°; O8-C9-C10-C11 53°; C9 on C10 equatorial | 3.06 |
| 4 | C6-C7-O8-C9 56°; C7-O8-C9-C10 71°; O8-C9-C10-C11 -78°; C9 on C10 equatorial | 3.35 |
| 5 | C6-C7-O8-C9 179°; C7-O8-C9-C10 -179°; O8-C9-C10-C11 67° | 4.07 |

Clc1ccnn1CSc1cccc2ncccc12

| conformer | shape | ΔE (kcal/mol) |
| --- | --- | --- |
| 1 | N5-N6-C7-S8 77°; N6-C7-S8-C9 66°; C7-S8-C9-C10 92° | 0.00 |
| 2 | N5-N6-C7-S8 76°; N6-C7-S8-C9 68°; C7-S8-C9-C10 93° | 0.02 |
| 3 | N5-N6-C7-S8 -75°; N6-C7-S8-C9 -62°; C7-S8-C9-C10 93° | 0.79 |
| 4 | N5-N6-C7-S8 97°; N6-C7-S8-C9 -63°; C7-S8-C9-C10 -88° | 0.87 |
| 5 | N5-N6-C7-S8 -99°; N6-C7-S8-C9 54°; C7-S8-C9-C10 -102° | 1.51 |

Clc1ccsc1Cc1cccc2ccnnc12

| conformer | shape | ΔE (kcal/mol) |
| --- | --- | --- |
| 1 | S5-C6-C7-C8 84°; C6-C7-C8-C9 96° | 0.00 |
| 2 | S5-C6-C7-C8 -42°; C6-C7-C8-C9 104° | 1.60 |
| 3 | S5-C6-C7-C8 -5°; C6-C7-C8-C9 99° | 1.77 |